# Reaction enthalpies from bond strengths, calculated (isolated molecules, 298.15 K, bond dissociation enthalpies in kJ/mol, ±2 kJ/mol)

CC(=O)C1CCCC1C(C)(C)C + CCl (chloromethane) -> C (methane) + CC(C)(C)C1CCCC1C(=O)CCl; broken H-C in CC(=O)C1CCCC1C(C)(C)C 403.4, C-Cl in CCl (chloromethane) 349.7; formed H-C in C (methane) 438.0, C-Cl in CC(C)(C)C1CCCC1C(=O)CCl 318.7; ΔH 753.1 - 756.7 = -3.6 kJ/mol

CC(=O)C1CCCC1C(N)=O + F (hydrogen fluoride) -> CC(=O)C1CCCC1F + NC=O (formamide); broken C-C in CC(=O)C1CCCC1C(N)=O 367.1, F-H in F (hydrogen fluoride) 570.3; formed C-F in CC(=O)C1CCCC1F 472.4, C-H in NC=O (formamide) 392.6; ΔH 937.4 - 865.0 = 72.4 kJ/mol